Enthalpies of isomers (computed, isolated molecules, 298.15 K, ±1.2 kJ/mol):

**C12H18BN3O4**

isomer: enthalpy above the lowest of these (kJ/mol)
N#C[C@H]1CCC[C@H]2CCN(C(=O)N(C=O)CB(O)O)[C@H]21: 0
N#C[C@H]1CCC[C@@H]2CCN(C(=O)N(C=O)CB(O)O)[C@H]21: 13
N#C[C@H]1CCC[C@@H]2CCN(C(=O)N(C=O)CB(O)O)[C@@H]21: 15
N#C[C@H]1CCC[C@H]2CCN(C(=O)N(C=O)CB(O)O)[C@@H]21: 27

**C13H16O**

C=C(C)C/C=C\c1ccc(OC)cc1: 5
C=C(C)C/C=C/c1ccc(OC)cc1: 0

**C3H2ClNS**

Clc1ccsn1: 1
Clc1cncs1: 15
Clc1cscn1: 0
Clc1nccs1: 3
N#CC(=S)CCl: 88

**C4H9ClO2S2**

CS(=O)(=O)CSCCCl: 0
CS[C@H](Cl)CS(C)(=O)=O: 2

**C13H19N3O2S**

O=C(Nc1cnsc1)N1CC[C@H]2CCC[C@H](O)C[C@@H]21: 8
O=C(Nc1cnsc1)N1CC[C@H]2CCC[C@H](O)C[C@H]21: 10
O=C(Nc1cnsc1)N1CC[C@H]2CCC[C@@H](O)C[C@H]21: 12
O=C(Nc1cnsc1)N1CC[C@H]2CCC[C@@H](O)C[C@@H]21: 0

**C18H33ClO**

CC(C)[C@H]1CC[C@H](C)[C@H]([C@@](C)(CCl)C(C)(C)C)[C@@H]1C=O: 4
CC(C)[C@H]1CC[C@@H](C)[C@H]([C@](C)(CCl)C(C)(C)C)[C@H]1C=O: 0
CC(C)[C@H]1CC[C@H](C)[C@H]([C@@](C)(CCl)C(C)(C)C)[C@H]1C=O: 11
CC(C)[C@H]1CC[C@H](C)[C@@H]([C@](C)(CCl)C(C)(C)C)[C@H]1C=O: 5